Conformers of CC(C)[C@@H]1NC(=O)[C@@H]1CO (calculated, gas phase, atoms numbered as in the SMILES, hydrogens last, ±0.4 kJ/mol):

| conformer | shape | energy above the lowest (kJ/mol) |
| --- | --- | --- |
| 1 | C1-C2-C4-N5 -62°; C6-C8-C9-O10 65°; C8-C9-O10-H23 -49°; hydrogen bond O10-H···O7 2.25 Å | 0.0 |
| 2 | C1-C2-C4-N5 -178°; C6-C8-C9-O10 -38°; C8-C9-O10-H23 67° | 1.2 |
| 3 | C1-C2-C4-N5 -60°; C6-C8-C9-O10 174°; C8-C9-O10-H23 -73° | 7.0 |
| 4 | C1-C2-C4-N5 51°; C6-C8-C9-O10 72°; C8-C9-O10-H23 -55° | 12.2 |